Bonds broken and formed, calculated (isolated molecules, 298.15 K, bond dissociation enthalpies in kJ/mol, machine-learned potential, ±1.9 kJ/mol)

CCC1=NOCC1 + hydrogen sulfide (S) → methanethiol (CS) + CC1=NOCC1: ΔH 17.7 kJ/mol
  broken: C-C in CCC1=NOCC1 317.2, S-H in hydrogen sulfide (S) 380.5
  formed: C-S in methanethiol (CS) 311.1, C-H in CC1=NOCC1 368.9